Calculated electron affinities of radicals (isolated molecules, 298.15 K, ±2 kJ/mol)

| radical | anion | electron affinity (kJ/mol) |
| --- | --- | --- |
| [O]C(=O)c1cccc([N+](=O)[O-])n1 | O=C([O-])c1cccc([N+](=O)[O-])n1 | 390.6 |